**Reaction thermochemistry, computed (isolated molecules, 298.15 K, ±0.6 kcal/mol)**

reaction                                   heat of reaction (kcal/mol)
CC(=O)OCOCN + O = CC(=O)O + NCOCO          0.6
CC(=O)OCOCN(C)C + O = CC(=O)O + CN(C)COCO  -0.6